## Computed reaction thermochemistry (isolated molecules, 298.15 K, ±1.8 to 5 kJ/mol)

reaction: type | heat of reaction (kJ/mol)
CC(C)(CN)CS(C)(=O)=O + ClCl -> CC(C)(CN)C(Cl)S(C)(=O)=O + Cl: chlorination of a saturated carbon | -105.5
CC(C)(CN)CS(C)(=O)=O + C -> CC(C)(C)CN + CS(C)(=O)=O: exchange of groups with methane | 16.9
CC(C)(CN)CS(C)(=O)=O + ClCl -> CC(C)(CS(C)(=O)=O)C(N)Cl + Cl: chlorination of a saturated carbon | -138.4
COC(=O)CC=NCC#N + O -> COC(=O)CC=NCC(N)=O: addition of water to the C≡N bond | -92.1
COC(=O)CC=NCC#N + [H][H] -> COC(=O)CCNCC#N: hydrogenation of the C=N bond | -97.3
COC(=O)CC=NCC#N + ClCl -> N#CCN=CCC(=O)OCCl + Cl: chlorination of a saturated carbon | -115.3
COC(=O)CC=NCC#N + O -> CO + N#CCN=CCC(=O)O: hydrolysis of the C(=O)-O bond | 21.6
COC(=O)CC=NCC#N + ClCl -> COC(=O)CC=NC(Cl)C#N + Cl: chlorination of a saturated carbon | -108.0
COC(=O)CC=NCC#N + C -> CCC=NCC#N + COC=O: exchange of groups with methane | 32.8
COC(=O)CC=NCC#N + C -> C=NCC#N + CCC(=O)OC: exchange of groups with methane | 30.2
C=C(C)C1CCC(CC(C)=O)C1=O + Cl -> CC(=O)CC1CCC(C(C)CCl)C1=O: addition of hydrogen chloride to the C=C bond | -53.9
C=C(C)C1CCC(CC(C)=O)C1=O + C -> C=C(C)C1CCC(CC=O)C1=O + CC: exchange of groups with methane | 43.3
C=C(C)C1CCC(CC(C)=O)C1=O + O -> CC(=O)CC1CCC(C(C)(C)O)C1=O: addition of water to the C=C bond | -65.9
C=C(C)C1CCC(CC(C)=O)C1=O + [H][H] -> CC(=O)CC1CCC(C(C)C)C1=O: hydrogenation of the C=C bond | -119.0
C=C(C)C1CCC(CC(C)=O)C1=O + O -> C=C(C)C1CCC(CC(C)=O)C1(O)O: hydration of the carbonyl group | -24.0
C=C(C)C1CCC(CC(C)=O)C1=O + NO -> C=C(C)C1CCC(CC(C)=NO)C1=O + O: oxime formation | -37.6
C=C(C)C1CCC(CC(C)=O)C1=O + BrBr -> CC(=O)CC1CCC(C(C)(Br)CBr)C1=O: addition of bromine to the C=C bond | -127.8
C=C(C)C1CCC(CC(C)=O)C1=O + C -> C=CC + CC(=O)CC1CCC(C)C1=O: exchange of groups with methane | 20.5
O=C(O)CSCF + ClCl -> O=C(O)C(Cl)SCF + Cl: chlorination of a saturated carbon | -97.9
O=C(O)CSCF + CN -> CNC(=O)CSCF + O: condensation of the acid with methylamine | -35.7
O=C(O)CSCF + OO -> O=C(O)CS(=O)CF + O: oxidation of the sulfur atom with hydrogen peroxide | -195.1
O=C(O)CSCF + C -> CCSCF + O=CO: exchange of groups with methane | 31.4
O=C(O)CSCF + C -> CC(=O)O + CSCF: exchange of groups with methane | 2.7
O=C(O)CSCF + CO -> COC(=O)CSCF + O: esterification with methanol | -22.6
O=C(O)CSCF + ClCl -> O=C(O)CSC(F)Cl + Cl: chlorination of a saturated carbon | -111.0
O=C(O)CSCF -> CSCF + O=C=O: loss of carbon dioxide | -35.3
CC(C)CC(=O)OCCl + O -> CC(C)CC(=O)O + OCCl: hydrolysis of the C(=O)-O bond | 3.5
CC(C)CC(=O)OCCl + C -> CC + CCCC(=O)OCCl: exchange of groups with methane | 18.2
CC(C)CC(=O)OCCl + ClCl -> CC(C)(Cl)CC(=O)OCCl + Cl: chlorination of a saturated carbon | -133.0
CC(C)CC(=O)OCCl + O -> CC(C)CC(=O)OCO + Cl: exchange of chlorine for hydroxyl | -10.2
CC(C)CC(=O)OCCl + C -> CC(=O)OCCl + CC(C)C: exchange of groups with methane | 18.1
CC(C)CC(=O)OCCl + ClCl -> CC(C)CC(=O)OC(Cl)Cl + Cl: chlorination of a saturated carbon | -106.2
CC(C)C1=CCCC1C1CO1 + Br -> CC(C)C1(Br)CCCC1C1CO1: addition of hydrogen bromide to the C=C bond | -62.0
CC(C)C1=CCCC1C1CO1 + BrBr -> CC(C)C1(Br)C(Br)CCC1C1CO1: addition of bromine to the C=C bond | -108.8
CC(C)C1=CCCC1C1CO1 + O -> CC(C)C1(O)CCCC1C1CO1: addition of water to the C=C bond | -36.7
CC(C)C1=CCCC1C1CO1 + Cl -> CC(C)C1(Cl)CCCC1C1CO1: addition of hydrogen chloride to the C=C bond | -54.2
CC(C)C1=CCCC1C1CO1 + C -> CC + CCC1=CCCC1C1CO1: exchange of groups with methane | 17.4
CC(C)C1=CCCC1C1CO1 + ClCl -> CC(C)C1=CCCC1(Cl)C1CO1 + Cl: chlorination of a saturated carbon | -133.6
CC(C)C1=CCCC1C1CO1 + O -> CC(C)C1C(O)CCC1C1CO1: addition of water to the C=C bond | -24.8
CC(C)C1=CCCC1C1CO1 + C -> CC1=CCCC1C1CO1 + CCC: exchange of groups with methane | 17.0
CC(=O)Nc1cc2nc3nnccc3nc2cn1 + ClCl -> O=C(CCl)Nc1cc2nc3nnccc3nc2cn1 + Cl: chlorination of a saturated carbon | -108.9
CC(=O)Nc1cc2nc3nnccc3nc2cn1 + O[N+](=O)[O-] -> CC(=O)Nc1ncc2nc3ccnnc3nc2c1[N+](=O)[O-] + O: nitration of the aromatic ring with nitric acid | -68.4
CC(=O)Nc1cc2nc3nnccc3nc2cn1 + ClCl -> CC(=O)Nc1cc2nc3nnccc3nc2c(Cl)n1 + Cl: chlorination of the aromatic ring | -120.5
CC(=O)Nc1cc2nc3nnccc3nc2cn1 + C -> CC + O=CNc1cc2nc3nnccc3nc2cn1: exchange of groups with methane | 38.7
CC(=O)Nc1cc2nc3nnccc3nc2cn1 + O[N+](=O)[O-] -> CC(=O)Nc1cc2nc3nnccc3nc2c([N+](=O)[O-])n1 + O: nitration of the aromatic ring with nitric acid | -94.1
CC(=O)Nc1cc2nc3nnccc3nc2cn1 + ClCl -> CC(=O)Nc1cc2nc3nncc(Cl)c3nc2cn1 + Cl: chlorination of the aromatic ring | -112.3
CC(=O)Nc1cc2nc3nnccc3nc2cn1 + O -> CC(=O)O + Nc1cc2nc3nnccc3nc2cn1: hydrolysis of the C(=O)-N bond | 1.0
C=CC1CC(N)OC1=O + Cl -> CC(Cl)C1CC(N)OC1=O: addition of hydrogen chloride to the C=C bond | -73.9
C=CC1CC(N)OC1=O + C -> C=C + CC1CC(N)OC1=O: exchange of groups with methane | 16.7
C=CC1CC(N)OC1=O + O -> NC1CC(CCO)C(=O)O1: addition of water to the C=C bond | -43.1
C=CC1CC(N)OC1=O + O -> CC(O)C1CC(N)OC1=O: addition of water to the C=C bond | -66.6
C=CC1CC(N)OC1=O + BrBr -> NC1CC(C(Br)CBr)C(=O)O1: addition of bromine to the C=C bond | -120.2
C=CC1CC(N)OC1=O + Br -> NC1CC(CCBr)C(=O)O1: addition of hydrogen bromide to the C=C bond | -75.4
C=CC1CC(N)OC1=O + [H][H] -> CCC1CC(N)OC1=O: hydrogenation of the C=C bond | -130.7
C=CC1CC(N)OC1=O + ClCl -> C=CC1CC(N)(Cl)OC1=O + Cl: chlorination of a saturated carbon | -130.0
CS(=O)[SiH2]CCF + C -> CCF + C[SiH2]S(C)=O: exchange of groups with methane | 1.5
CS(=O)[SiH2]CCF + C -> CC[SiH2]S(C)=O + CF: exchange of groups with methane | 28.4
CS(=O)[SiH2]CCF + ClCl -> CS(=O)[SiH2]CC(F)Cl + Cl: chlorination of a saturated carbon | -130.5
CS(=O)[SiH2]CCF + ClCl -> O=S(CCl)[SiH2]CCF + Cl: chlorination of a saturated carbon | -103.8
Cc1cccc2ccc(F)cc12 + O[N+](=O)[O-] -> Cc1cccc2cc([N+](=O)[O-])c(F)cc12 + O: nitration of the aromatic ring with nitric acid | -97.6
Cc1cccc2ccc(F)cc12 + ClCl -> Cc1cccc2c(Cl)cc(F)cc12 + Cl: chlorination of the aromatic ring | -119.0
Cc1cccc2ccc(F)cc12 + ClCl -> Fc1ccc2cccc(CCl)c2c1 + Cl: chlorination of a saturated carbon | -112.0
Cc1cccc2ccc(F)cc12 + ClCl -> Cc1c(Cl)ccc2ccc(F)cc12 + Cl: chlorination of the aromatic ring | -121.0
Cc1cccc2ccc(F)cc12 + O[N+](=O)[O-] -> Cc1c([N+](=O)[O-])ccc2ccc(F)cc12 + O: nitration of the aromatic ring with nitric acid | -112.3
CCC(Cl)C#N + O -> CCC(O)C#N + Cl: exchange of chlorine for hydroxyl | 12.0
CCC(Cl)C#N + O -> CCC(Cl)C(N)=O: addition of water to the C≡N bond | -93.7
CCC(Cl)C#N + C -> C#N + CCC(C)Cl: exchange of groups with methane | 10.4
CCC(Cl)C#N + ClCl -> N#CC(Cl)CCCl + Cl: chlorination of a saturated carbon | -116.5
CCC(Cl)C#N + ClCl -> CCC(Cl)(Cl)C#N + Cl: chlorination of a saturated carbon | -97.2
CCC(Cl)C#N + C -> CC + CC(Cl)C#N: exchange of groups with methane | 14.0
CCC(Cl)C#N -> CC=CC#N + Cl: loss of hydrogen chloride | 31.3
NC(O)(CCCl)C(F)F + C -> CC(N)(O)CCCl + FCF: exchange of groups with methane | 29.5
NC(O)(CCCl)C(F)F + ClCl -> NC(O)(CCCl)C(F)(F)Cl + Cl: chlorination of a saturated carbon | -119.7
NC(O)(CCCl)C(F)F + C -> CCC(N)(O)C(F)F + CCl: exchange of groups with methane | 15.5
NC(O)(CCCl)C(F)F + ClCl -> NC(O)(C(F)F)C(Cl)CCl + Cl: chlorination of a saturated carbon | -110.6
NC(O)(CCCl)C(F)F -> C=CC(N)(O)C(F)F + Cl: loss of hydrogen chloride | 63.9
NC(O)(CCCl)C(F)F -> NC(CCCl)=C(F)F + O: loss of water | 86.4
NC(O)(CCCl)C(F)F + O -> NC(O)(CCO)C(F)F + Cl: exchange of chlorine for hydroxyl | 16.7
NC(O)(CCCl)C(F)F -> NC(=CCCl)C(F)F + O: loss of water | 50.7